**Isomers, calculated (gas phase, 298.15 K)**

**C12H20ClNO2 (±1.1 kJ/mol)**

isomer: relative enthalpy (kJ/mol)
CC(=O)[C@@]1(Cl)NC[C@@H]2CCCCCC[C@@H]2O1: 20
CC(=O)[C@@]1(Cl)NC[C@H]2CCCCCC[C@@H]2O1: 15
CC(=O)[C@@]1(Cl)NC[C@@H]2CCCCCC[C@H]2O1: 4
CC(=O)[C@@]1(Cl)NC[C@H]2CCCCCC[C@H]2O1: 0

**C6H11NOS (±0.8 kJ/mol)**

NC(=O)[C@@H]1CCC[C@@H]1S: 5
NC(=O)[C@@H]1CCC[C@H]1S: 0

**C13H11N (±1 kJ/mol)**

C#C[C@@H]1CC[C@H]1c1ccc(C#N)cc1: 0
C#C[C@@H]1CC[C@@H]1c1ccc(C#N)cc1: 6

**C16H20F3N3O (±1.4 kJ/mol)**

C[C@@H](CC(F)(F)F)C[C@@](C)(c1ccnc2ccnnc12)[C@@H](C)O: 6
C[C@@H](CC(F)(F)F)C[C@](C)(c1ccnc2ccnnc12)[C@H](C)O: 0
C[C@@H](CC(F)(F)F)C[C@](C)(c1ccnc2ccnnc12)[C@@H](C)O: 11
C[C@@H](CC(F)(F)F)C[C@@](C)(c1ccnc2ccnnc12)[C@H](C)O: 9

**C13H17N3O2S (±1.2 kJ/mol)**

O=C(O[C@@H]1CC[C@@H]2CCN[C@@H]3SC[C@]231)c1ccn[nH]1: 22
O=C(O[C@@H]1CC[C@@H]2CCN[C@@H]3SC[C@@]231)c1ccn[nH]1: 69
O=C(O[C@@H]1CC[C@@H]2CCN[C@H]3SC[C@]213)c1ccn[nH]1: 0

**C7H10N2O3Si (±2 kJ/mol)**

Nc1ccc([SiH2]OC[N+](=O)[O-])cc1: 37
Nc1ccc(CO[SiH2][N+](=O)[O-])cc1: 0

**C6H8N2O (±0.8 kJ/mol)**

CC(=O)N/C(C)=C\C#N: 0
CC(=O)N/C(C)=C/C#N: 4

**C11H11FO (±1 kJ/mol)**

Cc1ccc(/C=C\[C@@H](F)C=O)cc1: 5
Cc1ccc(/C=C/[C@@H](F)C=O)cc1: 0